Conformers (computed, gas phase, atoms numbered as in the SMILES, hydrogens last, machine-learned potential, ±0.4 kJ/mol)

CS[C@H](CC#N)CC=O:

conformer	shape	ΔE (kJ/mol)
1	C1-S2-C3-C4 -68°; S2-C3-C4-C5 -66°; S2-C3-C7-C8 -169°; C3-C7-C8-O9 4°	0.00
2	C1-S2-C3-C4 -161°; S2-C3-C4-C5 -68°; S2-C3-C7-C8 -170°; C3-C7-C8-O9 3°	2.57
3	C1-S2-C3-C4 -92°; S2-C3-C4-C5 61°; S2-C3-C7-C8 -168°; C3-C7-C8-O9 2°	3.10
4	C1-S2-C3-C4 77°; S2-C3-C4-C5 174°; S2-C3-C7-C8 -51°; C3-C7-C8-O9 128°	4.25
5	C1-S2-C3-C4 -82°; S2-C3-C4-C5 -68°; S2-C3-C7-C8 -79°; C3-C7-C8-O9 -16°	6.45

CS[C@H](CC=O)CC(F)(F)F:

conformer	shape	ΔE (kJ/mol)
1	C1-S2-C3-C4 52°; S2-C3-C4-C5 47°; C3-C4-C5-O6 -129°; S2-C3-C7-C8 -170°; C3-C7-C8-F9 50°	0.00
2	C1-S2-C3-C4 -148°; S2-C3-C4-C5 77°; C3-C4-C5-O6 13°; S2-C3-C7-C8 -164°; C3-C7-C8-F9 55°	0.53
3	C1-S2-C3-C4 91°; S2-C3-C4-C5 -77°; C3-C4-C5-O6 -1°; S2-C3-C7-C8 -168°; C3-C7-C8-F9 50°	3.57
4	C1-S2-C3-C4 -79°; S2-C3-C4-C5 -68°; C3-C4-C5-O6 -4°; S2-C3-C7-C8 -177°; C3-C7-C8-F9 50°	3.60
5	C1-S2-C3-C4 70°; S2-C3-C4-C5 161°; C3-C4-C5-O6 -2°; S2-C3-C7-C8 -57°; C3-C7-C8-F9 -163°	4.05

CS[C@H](CC=O)CCO:

conformer	shape	ΔE (kJ/mol)
1	C1-S2-C3-C4 -74°; S2-C3-C4-C5 152°; C3-C4-C5-O6 -4°; S2-C3-C7-C8 -177°; C3-C7-C8-O9 62°; hydrogen bond O9-H···O6 1.98 Å	0.00
2	C1-S2-C3-C4 52°; S2-C3-C4-C5 47°; C3-C4-C5-O6 -132°; S2-C3-C7-C8 -178°; C3-C7-C8-O9 53°	7.43
3	C1-S2-C3-C4 -171°; S2-C3-C4-C5 64°; C3-C4-C5-O6 -147°; S2-C3-C7-C8 57°; C3-C7-C8-O9 -77°	7.69
4	C1-S2-C3-C4 -176°; S2-C3-C4-C5 170°; C3-C4-C5-O6 117°; S2-C3-C7-C8 58°; C3-C7-C8-O9 -76°	8.37
5	C1-S2-C3-C4 53°; S2-C3-C4-C5 47°; C3-C4-C5-O6 -131°; S2-C3-C7-C8 -175°; C3-C7-C8-O9 53°	8.62

CS[C@H](CC=O)CNC(C)=O:

conformer	shape	ΔE (kJ/mol)
1	C1-S2-C3-C4 57°; S2-C3-C4-C5 148°; C3-C4-C5-O6 -3°; S2-C3-C7-N8 179°; C3-C7-N8-C9 -97°	0.00
2	C1-S2-C3-C4 -171°; S2-C3-C4-C5 -53°; C3-C4-C5-O6 -98°; S2-C3-C7-N8 58°; C3-C7-N8-C9 -104°; hydrogen bond N8-H···O6 2.20 Å	1.39
3	C1-S2-C3-C4 -116°; S2-C3-C4-C5 71°; C3-C4-C5-O6 10°; S2-C3-C7-N8 -62°; C3-C7-N8-C9 -79°	2.15
4	C1-S2-C3-C4 -170°; S2-C3-C4-C5 -72°; C3-C4-C5-O6 -87°; S2-C3-C7-N8 175°; C3-C7-N8-C9 84°	2.59
5	C1-S2-C3-C4 39°; S2-C3-C4-C5 167°; C3-C4-C5-O6 -19°; S2-C3-C7-N8 63°; C3-C7-N8-C9 91°	2.69

CS[C@H](CC=O)C[N+](=O)[O-]:

conformer	shape	ΔE (kJ/mol)
1	C1-S2-C3-C4 53°; S2-C3-C4-C5 164°; C3-C4-C5-O6 -4°; S2-C3-C7-N8 66°; C3-C7-N8-O9 -111°	0.00
2	C1-S2-C3-C4 -159°; S2-C3-C4-C5 170°; C3-C4-C5-O6 -1°; S2-C3-C7-N8 -64°; C3-C7-N8-O9 121°	0.56
3	C1-S2-C3-C4 49°; S2-C3-C4-C5 51°; C3-C4-C5-O6 -129°; S2-C3-C7-N8 -178°; C3-C7-N8-O9 -121°	1.04
4	C1-S2-C3-C4 -73°; S2-C3-C4-C5 171°; C3-C4-C5-O6 -7°; S2-C3-C7-N8 66°; C3-C7-N8-O9 82°	3.12
5	C1-S2-C3-C4 -87°; S2-C3-C4-C5 169°; C3-C4-C5-O6 0°; S2-C3-C7-N8 -64°; C3-C7-N8-O9 137°	3.76

CS[C@H](CC=O)Cc1ccc(C(F)(F)F)cc1:

conformer	shape	ΔE (kJ/mol)
1	C1-S2-C3-C4 -144°; S2-C3-C4-C5 164°; C3-C4-C5-O6 -5°; S2-C3-C7-C8 -67°; C3-C7-C8-C9 -77°	0.00
2	C1-S2-C3-C4 -164°; S2-C3-C4-C5 171°; C3-C4-C5-O6 -6°; S2-C3-C7-C8 77°; C3-C7-C8-C9 101°	1.55
3	C1-S2-C3-C4 -136°; S2-C3-C4-C5 75°; C3-C4-C5-O6 15°; S2-C3-C7-C8 -63°; C3-C7-C8-C9 97°	2.23
4	C1-S2-C3-C4 -79°; S2-C3-C4-C5 166°; C3-C4-C5-O6 -4°; S2-C3-C7-C8 -77°; C3-C7-C8-C9 -76°	2.28
5	C1-S2-C3-C4 -73°; S2-C3-C4-C5 171°; C3-C4-C5-O6 -4°; S2-C3-C7-C8 74°; C3-C7-C8-C9 -81°	3.41